Calculated conformers (gas phase, atoms numbered as in the SMILES, hydrogens last, machine-learned potential, ±0.4 kJ/mol)

**COC(=O)N[C@@H](CCO)C(=O)O**

conformer,shape,relative energy (kJ/mol)
1,C1-O2-C3-O4 -1°; O2-C3-N5-C6 175°; C3-N5-C6-C7 96°; N5-C6-C7-C8 -60°; C6-C7-C8-O9 -60°; hydrogen bond O9-H···O4 1.95 Å,0.0
2,C1-O2-C3-O4 3°; O2-C3-N5-C6 -173°; C3-N5-C6-C7 158°; N5-C6-C7-C8 54°; C6-C7-C8-O9 -71°; hydrogen bond N5-H···O9 1.98 Å; hydrogen bond O12-H···O4 1.75 Å,1.8
3,C1-O2-C3-O4 0°; O2-C3-N5-C6 175°; C3-N5-C6-C7 80°; N5-C6-C7-C8 173°; C6-C7-C8-O9 44°; hydrogen bond O12-H···O9 1.84 Å,10.3
4,C1-O2-C3-O4 0°; O2-C3-N5-C6 167°; C3-N5-C6-C7 175°; N5-C6-C7-C8 176°; C6-C7-C8-O9 55°,10.9
5,C1-O2-C3-O4 0°; O2-C3-N5-C6 165°; C3-N5-C6-C7 154°; N5-C6-C7-C8 -66°; C6-C7-C8-O9 -65°,11.9

**CC(=O)[C@@H]1NC(=O)[C@@H]1Oc1ccccc1**

conformer,shape,relative energy (kJ/mol)
1,C1-C2-C4-N5 178°; C6-C8-O9-C10 89°; C8-O9-C10-C11 -25°,0.0
2,C1-C2-C4-N5 24°; C6-C8-O9-C10 91°; C8-O9-C10-C11 151°,2.8
3,C1-C2-C4-N5 23°; C6-C8-O9-C10 170°; C8-O9-C10-C11 -164°,4.9
4,C1-C2-C4-N5 176°; C6-C8-O9-C10 165°; C8-O9-C10-C11 -168°,5.6

**CC(=O)[C@@H]1NC(=O)[C@H]1Oc1ccccc1**

conformer,shape,relative energy (kJ/mol)
1,C1-C2-C4-N5 178°; C6-C8-O9-C10 -89°; C8-O9-C10-C11 -155°,0.0
2,C1-C2-C4-N5 179°; C6-C8-O9-C10 52°; C8-O9-C10-C11 -73°,5.4
3,C1-C2-C4-N5 25°; C6-C8-O9-C10 -91°; C8-O9-C10-C11 -156°,7.1
4,C1-C2-C4-N5 179°; C6-C8-O9-C10 179°; C8-O9-C10-C11 68°,9.4